Calculated isomers (isolated molecules, 298.15 K, from a machine-learned potential, ±0.012 eV)

C12H17N5O6S

isomer,relative enthalpy (eV)
CC(=O)N[C@@H]1CN(CO)S[C@@H]1C(=O)c1onnc1/C(=N/O)[C@H](C)O,0.000
CC(=O)N[C@@H]1CN(CO)S[C@@H]1C(=O)c1onnc1/C(=N/O)[C@@H](C)O,0.207
CC(=O)N[C@@H]1CN(CO)S[C@@H]1C(=O)c1onnc1/C(=N\O)[C@H](C)O,0.242
CC(=O)N[C@@H]1CN(CO)S[C@@H]1C(=O)c1onnc1/C(=N\O)[C@@H](C)O,0.516

C10H15F3N2O5

isomer,relative enthalpy (eV)
O=C(N[C@@H]1COCO[C@H]1O)N[C@H]1C[C@@H](OC(F)(F)F)C1,0.000
O=C(N[C@@H]1COCO[C@@H]1O)N[C@H]1C[C@@H](OC(F)(F)F)C1,0.011
O=C(N[C@@H]1COCO[C@@H]1O)N[C@H]1C[C@H](OC(F)(F)F)C1,0.027
O=C(N[C@@H]1COCO[C@H]1O)N[C@H]1C[C@H](OC(F)(F)F)C1,0.072

C7H9F4N3S2

isomer,relative enthalpy (eV)
CS[C@@H]1[C@@H](N)[C@@H](F)S[C@]1(C#N)NC(F)(F)F,0.000
CS[C@@H]1[C@@H](N)[C@@H](F)S[C@@]1(C#N)NC(F)(F)F,0.062
CS[C@@H]1[C@@H](N)[C@H](F)S[C@]1(C#N)NC(F)(F)F,0.063
CS[C@@H]1[C@@H](N)[C@H](F)S[C@@]1(C#N)NC(F)(F)F,0.149

C9H12O2

isomer,relative enthalpy (eV)
C#CC/C=C/OCCC(C)=O,0.000
C#CC/C=C\OCCC(C)=O,0.013

C10H16F3N3O

isomer,relative enthalpy (eV)
C=C[C@@]1(C)NCN(/C=N/OC(F)(F)F)[C@@H]1CC,0.000
C=C[C@@]1(C)NCN(/C=N/OC(F)(F)F)[C@H]1CC,0.004
C=C[C@@]1(C)NCN(/C=N\OC(F)(F)F)[C@@H]1CC,0.032
C=C[C@@]1(C)NCN(/C=N\OC(F)(F)F)[C@H]1CC,0.041

C16H23N2O2PS

isomer,relative enthalpy (eV)
C=Cc1cnc(S(=O)(=O)N[C@H]2[C@@H]3CCCC[C@@H]32)c(P(C)C)c1,0.000
C=Cc1cnc(S(=O)(=O)N[C@@H]2[C@@H]3CCCC[C@@H]32)c(P(C)C)c1,0.061